Conformers (calculated, isolated molecules, atoms numbered as in the SMILES, hydrogens last, from a machine-learned potential, ±0.4 kJ/mol):

O=[N+]([O-])C/C=C\CF:

conformer: shape | ΔE (kJ/mol)
1: O1-N2-C4-C5 -107°; N2-C4-C5-C6 -83°; C5-C6-C7-F8 -138° | 0.00
2: O1-N2-C4-C5 -122°; N2-C4-C5-C6 134°; C5-C6-C7-F8 9° | 3.39

CC(=O)N[C@H]1C[C@H](Oc2cnccn2)[C@@H](P(C)C)[C@H](S(C)(=O)=O)C1:

1: C1-C2-N4-C5 176°; C2-N4-C5-C6 157°; C6-C7-O8-C9 161°; C7-O8-C9-C10 177°; C7-C15-P16-C17 -69°; N4 on C5 equatorial; O8 on C7 axial; P16 on C15 axial; S20 on C19 axial | 0.00
2: C1-C2-N4-C5 -179°; C2-N4-C5-C6 74°; C6-C7-O8-C9 168°; C7-O8-C9-C10 172°; C7-C15-P16-C17 -57°; N4 on C5 equatorial; O8 on C7 axial; P16 on C15 axial; S20 on C19 axial | 14.26
3: C1-C2-N4-C5 -176°; C2-N4-C5-C6 78°; C6-C7-O8-C9 75°; C7-O8-C9-C10 -173°; C7-C15-P16-C17 -59°; N4 on C5 equatorial; O8 on C7 axial; P16 on C15 axial; S20 on C19 axial | 15.22
4: C1-C2-N4-C5 179°; C2-N4-C5-C6 -63°; C6-C7-O8-C9 84°; C7-O8-C9-C10 179°; C7-C15-P16-C17 63° | 16.29
5: C1-C2-N4-C5 -176°; C2-N4-C5-C6 81°; C6-C7-O8-C9 165°; C7-O8-C9-C10 -11°; C7-C15-P16-C17 -67°; N4 on C5 equatorial; O8 on C7 axial; P16 on C15 axial; S20 on C19 axial | 22.66

CC(=O)N[C@H]1C[C@H](S(C)(=O)=O)[C@H](P(C)C)[C@@H](Oc2cnccn2)C1:

1: C1-C2-N4-C5 -178°; C2-N4-C5-C6 79°; C6-C7-S8-C9 -46°; C7-C12-P13-C14 103°; C12-C16-O17-C18 -78°; N4 on C5 axial; S8 on C7 equatorial; P13 on C12 axial; O17 on C16 axial | 0.00
2: C1-C2-N4-C5 177°; C2-N4-C5-C6 74°; C6-C7-S8-C9 41°; C7-C12-P13-C14 148°; C12-C16-O17-C18 -155°; N4 on C5 equatorial; S8 on C7 axial; P13 on C12 equatorial; O17 on C16 equatorial | 5.74
3: C1-C2-N4-C5 177°; C2-N4-C5-C6 -60°; C6-C7-S8-C9 154°; C7-C12-P13-C14 160°; C12-C16-O17-C18 72°; N4 on C5 equatorial; S8 on C7 axial; P13 on C12 equatorial; O17 on C16 equatorial | 25.90
4: C1-C2-N4-C5 174°; C2-N4-C5-C6 158°; C6-C7-S8-C9 56°; C7-C12-P13-C14 -106°; C12-C16-O17-C18 -156°; N4 on C5 equatorial; S8 on C7 axial; P13 on C12 equatorial; O17 on C16 equatorial | 35.28